**Calculated geometry (gas phase, Å, at the energy minimum)**

**CCc1ncc(NS(=O)(=O)c2cccc3c2CC3)nc1CNO, C15H18N4O3S**

Rotational constants (GHz): 0.359, 0.225, 0.179

41
C15H18N4O3S
O 2.054 -2.342 3.570
C 0.432 -2.063 0.069
H -1.276 -0.675 -0.083
O 0.465 1.062 -2.190
H -0.134 3.390 -1.315
H -2.026 3.803 -0.510
C -2.461 2.876 -0.141
H 1.946 1.410 -0.981
C 0.221 0.605 2.113
H 0.655 1.176 -3.123
C 2.973 -2.855 -0.627
N 1.377 2.003 -1.582
H -0.738 -1.196 -2.420
H 1.275 3.566 -0.265
S 1.001 -1.842 2.754
H 2.279 -2.948 -2.671
H -3.703 2.584 -1.897
C -0.653 -2.046 -1.747
H -1.751 -2.361 0.213
C -0.095 2.081 0.409
N 1.113 -0.186 2.872
O -0.366 -2.167 2.981
C -2.973 2.031 -1.308
H -1.182 -2.904 -2.157
C 0.753 -2.336 -1.255
N -1.973 1.383 1.691
H 3.412 -2.723 1.476
H -1.546 0.063 3.228
H 3.978 -3.170 -0.873
H -3.451 1.127 -0.931
H 2.075 0.104 2.732
C 1.373 -2.195 1.076
C 2.020 -2.731 -1.644
H -2.151 1.733 -1.958
C -1.143 0.642 2.411
C 2.662 -2.597 0.708
C 0.580 2.847 -0.704
C -1.466 2.107 0.680
N 0.739 1.324 1.132
H -3.288 3.141 0.516
C -1.007 -1.717 -0.251

**CC(C)(C)C/C=C/c1cccc(C(=O)O)c1, C14H18O2**

Rotational constants (GHz): 1.045, 0.210, 0.185

34
C14H18O2
C -0.834 -2.939 -2.981
H -0.812 1.882 1.865
H 0.615 -1.377 -3.215
H 2.503 1.424 0.040
H -0.815 -3.213 -4.026
H 1.137 3.239 -1.026
C -1.667 -3.255 -0.754
H 2.900 3.754 0.730
H -0.891 -1.980 0.756
O -2.579 -3.674 1.412
H 2.601 3.343 2.422
C 0.841 -0.420 -0.748
H -0.367 2.441 -0.564
H -0.416 3.516 2.387
C 0.400 3.138 -0.228
C -1.660 -3.623 -2.100
C -2.522 -3.949 0.240
H 1.686 4.643 1.654
H 0.445 2.140 3.080
H 0.126 -0.148 1.203
C 0.007 2.536 2.162
C -0.029 -1.523 -1.176
C 1.750 1.298 0.823
H 1.545 -0.069 -1.496
O -3.255 -4.945 -0.300
H 2.284 1.028 1.740
H -2.288 -4.431 -2.442
H -3.766 -5.318 0.429
C 1.058 2.655 1.061
C -0.860 -2.220 -0.297
H -0.068 4.112 -0.074
C 2.125 3.657 1.492
C -0.028 -1.904 -2.521
C 0.833 0.179 0.448

**FCc1ccc(Cc2ccccc2)[nH]1, C12H12FN**

Rotational constants (GHz): 1.235, 0.374, 0.332

26
C12H12FN
H 0.158 0.429 -2.362
H 0.296 -0.493 1.258
C -1.370 1.113 -0.231
H -2.680 -3.326 -0.861
C -0.470 -0.393 -2.041
N 0.586 0.466 1.179
C -1.204 -2.676 -2.276
C -0.083 1.421 0.465
H 0.259 -1.738 -3.539
C 0.631 2.592 0.571
C -0.408 -1.613 -2.698
H 2.531 3.024 1.682
C 2.638 0.199 2.570
H 3.531 0.779 2.791
C -1.331 -0.210 -0.957
H 2.922 -0.731 2.076
H -1.155 -3.627 -2.787
H 0.362 3.529 0.115
H -2.794 -1.148 0.298
C 1.762 2.330 1.391
C 1.712 1.005 1.752
H -2.193 1.102 0.486
C -2.121 -1.279 -0.541
F 2.055 -0.168 3.788
C -2.059 -2.507 -1.196
H -1.573 1.922 -0.933

**O=C1CC[C@@H](S)C[C@@H]1O, C6H10O2S**

Rotational constants (GHz): 2.254, 1.057, 0.855

19
C6H10O2S
C -0.635 1.177 -0.774
H 0.630 0.027 -2.016
H -0.989 -0.051 1.652
H -1.083 -0.037 -2.458
C 0.337 -1.265 0.486
C 0.203 1.279 0.482
O -0.169 2.394 1.244
O -1.470 2.021 -1.023
H 1.249 1.367 0.166
H 0.685 0.055 2.176
S 2.088 -1.398 -0.025
H -0.282 -2.185 -1.373
C 0.044 -0.006 1.297
H 0.115 -2.142 1.091
H 2.608 -1.322 1.205
C -0.527 -1.308 -0.774
C -0.387 -0.039 -1.623
H -1.568 -1.413 -0.460
H -0.849 2.847 0.728

**C[C@@H](CNc1cc2c(cn1)COCN2)N1COC[C@H]2CCC[C@@H]21, C17H26N4O2**

Rotational constants (GHz): 0.720, 0.115, 0.108

49
C17H26N4O2
H -3.123 -0.685 -2.417
H -1.414 1.215 -2.383
H 3.561 2.103 3.018
C -1.080 -0.784 -3.100
N -0.397 0.602 0.492
O 3.111 0.391 5.719
C -0.063 -0.226 3.911
N -0.594 -0.145 2.685
C 0.134 0.477 1.751
H -0.571 -1.210 -3.979
C 3.421 1.574 5.041
C -2.572 -0.978 -3.311
C 1.708 0.155 5.686
H -2.089 -1.970 -0.947
H -0.170 -3.367 -0.261
H 0.748 2.144 -3.140
H -3.825 0.512 -4.307
H 2.821 2.397 5.457
C -0.917 0.733 -3.230
C -1.695 1.017 -4.509
N 3.177 1.399 3.625
C -1.522 -0.186 0.045
H -0.671 -0.744 4.645
N -0.414 -1.364 -1.946
H 0.246 0.887 -0.233
H 1.565 -0.853 6.070
H 1.464 -1.241 -1.053
C 1.920 0.929 3.293
C 0.555 1.074 -3.171
H 4.477 1.778 5.197
H 0.514 -2.005 0.641
H -2.956 -0.528 -5.414
C 1.402 1.024 2.013
H -2.116 -0.439 0.921
H -2.034 2.048 -4.583
C 0.942 -0.908 -1.943
H 1.072 0.652 -4.044
O 1.113 0.523 -1.979
C -1.144 -1.490 -0.679
H 1.438 -1.306 -2.836
H 1.211 0.855 6.368
C 1.163 0.281 4.287
H -1.033 -2.657 1.122
C -2.876 0.004 -4.468
H -2.143 0.429 -0.608
H -2.841 -2.006 -3.546
H -1.060 0.820 -5.376
H 1.961 1.505 1.220
C -0.408 -2.439 0.258